**Reaction enthalpies from bond strengths, computed (isolated molecules, 298.15 K, bond dissociation enthalpies in kJ/mol, ±2 kJ/mol)**

C=CC1CC1C1CCC1 + C (methane) → CC1CC1C1CCC1 + C=C (ethylene)
Broken: C-C in C=CC1CC1C1CCC1 459.6, C-H in C (methane) 438.0
Formed: C-C in CC1CC1C1CCC1 412.5, C-H in C=C (ethylene) 462.1
ΔH = 897.6 - 874.6 = 23.0 kJ/mol

C=CC1CC1C=O + OO (hydrogen peroxide) → O=CO (formic acid) + C=CC1CC1O
Broken: C-C in C=CC1CC1C=O 392.6, O-O in OO (hydrogen peroxide) 209.5
Formed: C-O in O=CO (formic acid) 456.8, C-O in C=CC1CC1O 427.4
ΔH = 602.1 - 884.2 = -282.1 kJ/mol

C=CC1CC1CCl + C (methane) → C=C(C)C1CC1CCl + [H][H] (hydrogen)
Broken: C-H in C=CC1CC1CCl 447.4, C-H in C (methane) 438.0
Formed: C-C in C=C(C)C1CC1CCl 414.5, H-H in [H][H] (hydrogen) 435.4
ΔH = 885.4 - 849.9 = 35.5 kJ/mol